**Conformers of N#Cc1ccc(CO/C=C\C(F)F)cc1 (computed, isolated molecules, atoms numbered as in the SMILES, hydrogens last, machine-learned potential, ±0.1 kcal/mol)**

| conformer | shape | ΔE (kcal/mol) |
| --- | --- | --- |
| 1 | C5-C6-C7-O8 -23°; C6-C7-O8-C9 -70°; C7-O8-C9-C10 167°; C9-C10-C11-F12 -111° | 0.00 |
| 2 | C5-C6-C7-O8 154°; C6-C7-O8-C9 -68°; C7-O8-C9-C10 171°; C9-C10-C11-F12 -113° | 0.02 |
| 3 | C5-C6-C7-O8 -21°; C6-C7-O8-C9 -72°; C7-O8-C9-C10 164°; C9-C10-C11-F12 -100° | 0.05 |
| 4 | C5-C6-C7-O8 -37°; C6-C7-O8-C9 -68°; C7-O8-C9-C10 -180°; C9-C10-C11-F12 -115° | 0.13 |
| 5 | C5-C6-C7-O8 -87°; C6-C7-O8-C9 -179°; C7-O8-C9-C10 -175°; C9-C10-C11-F12 -124° | 1.06 |